Computed bonds broken and formed (isolated molecules, 298.15 K, bond dissociation enthalpies in kJ/mol, machine-learned potential, ±2 kJ/mol)

C[Si](C)(C)CC(=O)N=[N+]=[N-] + F → C[Si](C)(C)CF + [N-]=[N+]=NC=O
Broken: C-C in C[Si](C)(C)CC(=O)N=[N+]=[N-] 382.7, F-H in F 570.3
Formed: C-F in C[Si](C)(C)CF 439.1, C-H in [N-]=[N+]=NC=O 397.3
ΔH = 953.0 - 836.4 = 116.6 kJ/mol